Computed conformers (gas phase, atoms numbered as in the SMILES, hydrogens last, machine-learned potential, ±0.004 eV)

CC(=O)N[C@@H](CC=O)CCc1ccccc1:

conformer: shape, ΔE (eV)
- 1: C1-C2-N4-C5 -179°; C2-N4-C5-C6 118°; N4-C5-C6-C7 58°; C5-C6-C7-O8 -8°; N4-C5-C9-C10 71°; hydrogen bond N4-H···O8 2.26 Å, 0.000
- 2: C1-C2-N4-C5 -176°; C2-N4-C5-C6 86°; N4-C5-C6-C7 61°; C5-C6-C7-O8 -6°; N4-C5-C9-C10 -178°, 0.082
- 3: C1-C2-N4-C5 -172°; C2-N4-C5-C6 -63°; N4-C5-C6-C7 -161°; C5-C6-C7-O8 4°; N4-C5-C9-C10 50°, 0.088
- 4: C1-C2-N4-C5 178°; C2-N4-C5-C6 74°; N4-C5-C6-C7 -167°; C5-C6-C7-O8 0°; N4-C5-C9-C10 64°, 0.120
- 5: C1-C2-N4-C5 176°; C2-N4-C5-C6 151°; N4-C5-C6-C7 47°; C5-C6-C7-O8 -28°; N4-C5-C9-C10 -69°; hydrogen bond N4-H···O8 2.02 Å, 0.130

CC(=O)N[C@@H](CC=O)C[N+](=O)[O-]:

- 1: C1-C2-N4-C5 -176°; C2-N4-C5-C6 74°; N4-C5-C6-C7 -170°; C5-C6-C7-O8 1°; N4-C5-C9-N10 -68°; hydrogen bond N4-H···O12 2.18 Å, 0.000
- 2: C1-C2-N4-C5 176°; C2-N4-C5-C6 147°; N4-C5-C6-C7 60°; C5-C6-C7-O8 -15°; N4-C5-C9-N10 -178°; hydrogen bond N4-H···O8 2.21 Å, 0.025
- 3: C1-C2-N4-C5 172°; C2-N4-C5-C6 152°; N4-C5-C6-C7 60°; C5-C6-C7-O8 -16°; N4-C5-C9-N10 -179°; hydrogen bond N4-H···O8 2.20 Å, 0.026
- 4: C1-C2-N4-C5 173°; C2-N4-C5-C6 160°; N4-C5-C6-C7 51°; C5-C6-C7-O8 -30°; N4-C5-C9-N10 -70°; hydrogen bond N4-H···O8 2.04 Å, 0.041
- 5: C1-C2-N4-C5 -172°; C2-N4-C5-C6 88°; N4-C5-C6-C7 -58°; C5-C6-C7-O8 109°; N4-C5-C9-N10 -72°; hydrogen bond N4-H···O12 2.23 Å, 0.079

CC(=O)N[C@@H](CC=O)Cc1ccc(F)cc1:

- 1: C1-C2-N4-C5 172°; C2-N4-C5-C6 149°; N4-C5-C6-C7 58°; C5-C6-C7-O8 -10°; N4-C5-C9-C10 173°; hydrogen bond N4-H···O8 2.23 Å, 0.000
- 2: C1-C2-N4-C5 179°; C2-N4-C5-C6 -67°; N4-C5-C6-C7 -65°; C5-C6-C7-O8 -4°; N4-C5-C9-C10 52°, 0.024
- 3: C1-C2-N4-C5 -173°; C2-N4-C5-C6 -63°; N4-C5-C6-C7 -160°; C5-C6-C7-O8 4°; N4-C5-C9-C10 58°, 0.051
- 4: C1-C2-N4-C5 173°; C2-N4-C5-C6 71°; N4-C5-C6-C7 -167°; C5-C6-C7-O8 1°; N4-C5-C9-C10 59°, 0.071
- 5: C1-C2-N4-C5 170°; C2-N4-C5-C6 160°; N4-C5-C6-C7 -173°; C5-C6-C7-O8 -116°; N4-C5-C9-C10 -56°, 0.095

CC(=O)N[C@@H](CF)CC=O:

- 1: C1-C2-N4-C5 -176°; C2-N4-C5-C6 97°; N4-C5-C6-F7 -180°; N4-C5-C8-C9 -56°; C5-C8-C9-O10 10°; hydrogen bond N4-H···O10 2.21 Å, 0.000
- 2: C1-C2-N4-C5 -169°; C2-N4-C5-C6 -62°; N4-C5-C6-F7 -165°; N4-C5-C8-C9 65°; C5-C8-C9-O10 0°, 0.025
- 3: C1-C2-N4-C5 171°; C2-N4-C5-C6 149°; N4-C5-C6-F7 60°; N4-C5-C8-C9 56°; C5-C8-C9-O10 -106°, 0.047
- 4: C1-C2-N4-C5 -174°; C2-N4-C5-C6 80°; N4-C5-C6-F7 65°; N4-C5-C8-C9 59°; C5-C8-C9-O10 -126°, 0.072
- 5: C1-C2-N4-C5 -169°; C2-N4-C5-C6 168°; N4-C5-C6-F7 -54°; N4-C5-C8-C9 170°; C5-C8-C9-O10 2°, 0.072

CC(=O)N[C@@H](CN)CC=O:

- 1: C1-C2-N4-C5 178°; C2-N4-C5-C6 80°; N4-C5-C6-N7 69°; C5-C6-N7-H18 172°; N4-C5-C8-C9 -54°; hydrogen bond N4-H···O10 2.05 Å, 0.000
- 2: C1-C2-N4-C5 -175°; C2-N4-C5-C6 91°; N4-C5-C6-N7 -173°; C5-C6-N7-H18 73°; N4-C5-C8-C9 -55°; hydrogen bond N4-H···O10 2.19 Å, 0.020
- 3: C1-C2-N4-C5 -169°; C2-N4-C5-C6 168°; N4-C5-C6-N7 -53°; C5-C6-N7-H18 173°; N4-C5-C8-C9 168°, 0.038
- 4: C1-C2-N4-C5 176°; C2-N4-C5-C6 150°; N4-C5-C6-N7 55°; C5-C6-N7-H18 79°; N4-C5-C8-C9 60°, 0.043
- 5: C1-C2-N4-C5 -170°; C2-N4-C5-C6 175°; N4-C5-C6-N7 -50°; C5-C6-N7-H18 169°; N4-C5-C8-C9 -44°, 0.085

CC(=O)NC[C@@H](C#N)CC=O:

- 1: C1-C2-N4-C5 -179°; C2-N4-C5-C6 -91°; N4-C5-C6-C7 -60°; C5-C6-C9-C10 65°; C6-C9-C10-O11 20°, 0.000
- 2: C1-C2-N4-C5 -175°; C2-N4-C5-C6 85°; N4-C5-C6-C7 168°; C5-C6-C9-C10 81°; C6-C9-C10-O11 17°, 0.063
- 3: C1-C2-N4-C5 175°; C2-N4-C5-C6 -71°; N4-C5-C6-C7 -172°; C5-C6-C9-C10 -54°; C6-C9-C10-O11 89°, 0.122
- 4: C1-C2-N4-C5 -178°; C2-N4-C5-C6 72°; N4-C5-C6-C7 59°; C5-C6-C9-C10 -65°; C6-C9-C10-O11 115°, 0.141
- 5: C1-C2-N4-C5 -175°; C2-N4-C5-C6 74°; N4-C5-C6-C7 59°; C5-C6-C9-C10 179°; C6-C9-C10-O11 -127°, 0.153